Calculated electron affinities of radicals (isolated molecules, 298.15 K, machine-learned potential, ±0.6 kcal/mol)

radical: anion | electron affinity (kcal/mol)
O=C(O)[C](Nc1cccs1)C(=O)O: O=C(O)[C-](Nc1cccs1)C(=O)O | 67.3
[O]C(=O)C(Nc1cccs1)C(=O)O: O=C([O-])C(Nc1cccs1)C(=O)O | 84.0